Heats of reaction, calculated (isolated molecules, 298.15 K, machine-learned potential, ±0.8 kcal/mol):

| reaction | ΔH (kcal/mol) | ΔG (kcal/mol) | log10 K |
| --- | --- | --- | --- |
| N#Cc1cc2cccc(C#N)c2[nH]1 + O (water) -> N#Cc1cc2cccc(C(N)=O)c2[nH]1 | -22.2 | -10.5 | 7.7 |
| N#Cc1cc2cccc(C#N)c2[nH]1 + O (water) -> N#Cc1cccc2cc(C(N)=O)[nH]c12 | -22.5 | -11.8 | 8.7 |
| N#Cc1cc2cccc(C#N)c2[nH]1 + C (methane) -> C#N (hydrogen cyanide) + Cc1cc2cccc(C#N)c2[nH]1 | 4.3 | 3.6 | -2.7 |
| N#Cc1cc2cccc(C#N)c2[nH]1 + O[N+](=O)[O-] (nitric acid) -> N#Cc1cc2ccc([N+](=O)[O-])c(C#N)c2[nH]1 + O (water) | -24.0 | -22.5 | 16.5 |
| N#Cc1cc2cccc(C#N)c2[nH]1 + O[N+](=O)[O-] (nitric acid) -> N#Cc1cc2c([N+](=O)[O-])ccc(C#N)c2[nH]1 + O (water) | -27.3 | -25.8 | 18.9 |
| N#Cc1cc2cccc(C#N)c2[nH]1 + C (methane) -> C#N (hydrogen cyanide) + Cc1cccc2cc(C#N)[nH]c12 | 8.1 | 7.4 | -5.5 |
| N#Cc1cc2cccc(C#N)c2[nH]1 + ClCl (chlorine) -> N#Cc1cc2c(Cl)ccc(C#N)c2[nH]1 + Cl (hydrogen chloride) | -28.9 | -28.4 | 20.8 |
| N#Cc1cc2cccc(C#N)c2[nH]1 + ClCl (chlorine) -> N#Cc1cc2ccc(Cl)c(C#N)c2[nH]1 + Cl (hydrogen chloride) | -27.0 | -26.5 | 19.5 |
| N#Cc1cc2cccc(C(F)(F)F)c2[nH]1 + O[N+](=O)[O-] (nitric acid) -> N#Cc1cc2c([N+](=O)[O-])ccc(C(F)(F)F)c2[nH]1 + O (water) | -27.6 | -26.2 | 19.2 |
| N#Cc1cc2cccc(C(F)(F)F)c2[nH]1 + C (methane) -> Cc1cccc2cc(C#N)[nH]c12 + FC(F)F (fluoroform) | 3.8 | 1.5 | -1.1 |
| N#Cc1cc2cccc(C(F)(F)F)c2[nH]1 + O[N+](=O)[O-] (nitric acid) -> N#Cc1cc2ccc([N+](=O)[O-])c(C(F)(F)F)c2[nH]1 + O (water) | -21.6 | -19.9 | 14.6 |
| N#Cc1cc2cccc(C(F)(F)F)c2[nH]1 + C (methane) -> C#N (hydrogen cyanide) + Cc1cc2cccc(C(F)(F)F)c2[nH]1 | 5.0 | 4.3 | -3.2 |
| N#Cc1cc2cccc(C(F)(F)F)c2[nH]1 + O (water) -> NC(=O)c1cc2cccc(C(F)(F)F)c2[nH]1 | -22.9 | -12.2 | 8.9 |
| N#Cc1cc2cccc(C(F)(F)F)c2[nH]1 + ClCl (chlorine) -> N#Cc1cc2ccc(Cl)c(C(F)(F)F)c2[nH]1 + Cl (hydrogen chloride) | -25.6 | -24.9 | 18.3 |
| N#Cc1cc2cccc(C(F)(F)F)c2[nH]1 + ClCl (chlorine) -> N#Cc1[nH]c2c(C(F)(F)F)cccc2c1Cl + Cl (hydrogen chloride) | -25.8 | -25.5 | 18.7 |
| N#Cc1cc2cccc(C(N)=O)c2[nH]1 + ClCl (chlorine) -> N#Cc1cc2ccc(Cl)c(C(N)=O)c2[nH]1 + Cl (hydrogen chloride) | -26.8 | -26.0 | 19.1 |
| N#Cc1cc2cccc(C(N)=O)c2[nH]1 + O[N+](=O)[O-] (nitric acid) -> N#Cc1cc2cc([N+](=O)[O-])cc(C(N)=O)c2[nH]1 + O (water) | -30.4 | -29.1 | 21.3 |
| N#Cc1cc2cccc(C(N)=O)c2[nH]1 + O[N+](=O)[O-] (nitric acid) -> N#Cc1cc2ccc([N+](=O)[O-])c(C(N)=O)c2[nH]1 + O (water) | -23.5 | -21.8 | 16.0 |
| N#Cc1cc2cccc(C(N)=O)c2[nH]1 + O (water) -> N (ammonia) + N#Cc1cc2cccc(C(=O)O)c2[nH]1 | 0.7 | 1.0 | -0.8 |
| N#Cc1cc2cccc(C(N)=O)c2[nH]1 + C (methane) -> Cc1cccc2cc(C#N)[nH]c12 + NC=O (formamide) | 12.0 | 9.0 | -6.6 |
| N#Cc1cc2cccc(C(N)=O)c2[nH]1 + C (methane) -> C#N (hydrogen cyanide) + Cc1cc2cccc(C(N)=O)c2[nH]1 | 5.8 | 5.2 | -3.8 |
| N#Cc1cc2cccc(C(N)=O)c2[nH]1 + O (water) -> NC(=O)c1cc2cccc(C(N)=O)c2[nH]1 | -20.5 | -9.3 | 6.8 |
| N#Cc1cc2cccc(C(N)=O)c2[nH]1 + ClCl (chlorine) -> N#Cc1[nH]c2c(C(N)=O)cccc2c1Cl + Cl (hydrogen chloride) | -26.1 | -25.8 | 18.9 |
| N#Cc1cc2cccc(C3CC3)c2[nH]1 + O[N+](=O)[O-] (nitric acid) -> N#Cc1[nH]c2c(C3CC3)cccc2c1[N+](=O)[O-] + O (water) | -25.9 | -24.5 | 17.9 |
| N#Cc1cc2cccc(C3CC3)c2[nH]1 + ClCl (chlorine) -> N#Cc1cc2c(Cl)ccc(C3CC3)c2[nH]1 + Cl (hydrogen chloride) | -29.6 | -29.1 | 21.3 |
| N#Cc1cc2cccc(C3CC3)c2[nH]1 + O[N+](=O)[O-] (nitric acid) -> N#Cc1cc2c([N+](=O)[O-])ccc(C3CC3)c2[nH]1 + O (water) | -30.1 | -28.6 | 21.0 |
| N#Cc1cc2cccc(C3CC3)c2[nH]1 + [H][H] (hydrogen) -> CCCc1cccc2cc(C#N)[nH]c12 | -35.6 | -27.7 | 20.3 |
| N#Cc1cc2cccc(C3CC3)c2[nH]1 + [H][H] (hydrogen) -> CC(C)c1cccc2cc(C#N)[nH]c12 | -35.6 | -27.7 | 20.3 |
| N#Cc1cc2cccc(C3CC3)c2[nH]1 + ClCl (chlorine) -> N#Cc1cc2cccc(C3CC3Cl)c2[nH]1 + Cl (hydrogen chloride) | -28.5 | -27.9 | 20.5 |
| N#Cc1cc2cccc(C3CC3)c2[nH]1 + O (water) -> NC(=O)c1cc2cccc(C3CC3)c2[nH]1 | -21.8 | -11.3 | 8.3 |
| N#Cc1cc2cccc(C3CC3)c2[nH]1 + C (methane) -> C#N (hydrogen cyanide) + Cc1cc2cccc(C3CC3)c2[nH]1 | 7.1 | 6.4 | -4.7 |
| N#Cc1cc2cccc(Cc3ccccc3)c2[nH]1 + ClCl (chlorine) -> N#Cc1cc2cccc(C(Cl)c3ccccc3)c2[nH]1 + Cl (hydrogen chloride) | -27.6 | -26.8 | 19.6 |
| N#Cc1cc2cccc(Cc3ccccc3)c2[nH]1 + ClCl (chlorine) -> N#Cc1cc2cccc(Cc3ccc(Cl)cc3)c2[nH]1 + Cl (hydrogen chloride) | -28.9 | -28.1 | 20.6 |
| N#Cc1cc2cccc(Cc3ccccc3)c2[nH]1 + C (methane) -> C#N (hydrogen cyanide) + Cc1cc2cccc(Cc3ccccc3)c2[nH]1 | 7.0 | 6.2 | -4.6 |
| N#Cc1cc2cccc(Cc3ccccc3)c2[nH]1 + C (methane) -> Cc1cccc2cc(C#N)[nH]c12 + Cc1ccccc1 (toluene) | 4.3 | 0.6 | -0.4 |
| N#Cc1cc2cccc(Cc3ccccc3)c2[nH]1 + O (water) -> NC(=O)c1cc2cccc(Cc3ccccc3)c2[nH]1 | -21.3 | -10.1 | 7.4 |
| N#Cc1cc2cccc(Cc3ccccc3)c2[nH]1 + O[N+](=O)[O-] (nitric acid) -> N#Cc1cc2cccc(Cc3ccc([N+](=O)[O-])cc3)c2[nH]1 + O (water) | -29.5 | -27.9 | 20.4 |
| N#Cc1cc2cccc(Cc3ccccc3)c2[nH]1 + O[N+](=O)[O-] (nitric acid) -> N#Cc1cc2cc([N+](=O)[O-])cc(Cc3ccccc3)c2[nH]1 + O (water) | -31.1 | -29.5 | 21.7 |
| N#Cc1cc2cccc(Cc3ccccc3)c2[nH]1 + ClCl (chlorine) -> N#Cc1cc2ccc(Cl)c(Cc3ccccc3)c2[nH]1 + Cl (hydrogen chloride) | -28.9 | -28.3 | 20.8 |
| N#Cc1cc2cccc(F)c2[nH]1 + O[N+](=O)[O-] (nitric acid) -> N#Cc1cc2ccc([N+](=O)[O-])c(F)c2[nH]1 + O (water) | -23.0 | -21.6 | 15.9 |
| N#Cc1cc2cccc(F)c2[nH]1 + C (methane) -> C#N (hydrogen cyanide) + Cc1cc2cccc(F)c2[nH]1 | 5.7 | 5.0 | -3.7 |
| N#Cc1cc2cccc(F)c2[nH]1 + ClCl (chlorine) -> N#Cc1cc2cc(Cl)cc(F)c2[nH]1 + Cl (hydrogen chloride) | -28.0 | -27.5 | 20.2 |
| N#Cc1cc2cccc(F)c2[nH]1 + O[N+](=O)[O-] (nitric acid) -> N#Cc1cc2cc([N+](=O)[O-])cc(F)c2[nH]1 + O (water) | -29.3 | -27.9 | 20.5 |
| N#Cc1cc2cccc(F)c2[nH]1 + ClCl (chlorine) -> N#Cc1cc2c(Cl)ccc(F)c2[nH]1 + Cl (hydrogen chloride) | -28.7 | -28.2 | 20.7 |
| N#Cc1cc2cccc(S)c2[nH]1 + O (water) -> NC(=O)c1cc2cccc(S)c2[nH]1 | -21.9 | -11.1 | 8.1 |
| N#Cc1cc2cccc(S)c2[nH]1 + ClCl (chlorine) -> N#Cc1cc2c(Cl)ccc(S)c2[nH]1 + Cl (hydrogen chloride) | -29.3 | -28.8 | 21.1 |
| N#Cc1cc2cccc(S)c2[nH]1 + O[N+](=O)[O-] (nitric acid) -> N#Cc1cc2c([N+](=O)[O-])ccc(S)c2[nH]1 + O (water) | -28.5 | -27.6 | 20.2 |
| N#Cc1cc2cccc(S)c2[nH]1 + ClCl (chlorine) -> N#Cc1[nH]c2c(S)cccc2c1Cl + Cl (hydrogen chloride) | -26.1 | -25.8 | 18.9 |
| N#Cc1cc2cccc(S)c2[nH]1 + C (methane) -> C#N (hydrogen cyanide) + Cc1cc2cccc(S)c2[nH]1 | 6.0 | 5.3 | -3.9 |
| N#Cc1cc2ccccc2[nH]1 + O (water) -> NC(=O)c1cc2ccccc2[nH]1 | -22.0 | -11.0 | 8.1 |
| N#Cc1cc2ccccc2[nH]1 + O[N+](=O)[O-] (nitric acid) -> N#Cc1cc2ccc([N+](=O)[O-])cc2[nH]1 + O (water) | -30.1 | -28.7 | 21.1 |
| N#Cc1cc2ccccc2[nH]1 + ClCl (chlorine) -> N#Cc1cc2c(Cl)cccc2[nH]1 + Cl (hydrogen chloride) | -29.5 | -29.0 | 21.3 |
| N#Cc1cc2ccccc2[nH]1 + O[N+](=O)[O-] (nitric acid) -> N#Cc1cc2cc([N+](=O)[O-])ccc2[nH]1 + O (water) | -30.5 | -29.1 | 21.3 |
| N#Cc1cc2ccccc2[nH]1 + ClCl (chlorine) -> N#Cc1cc2ccc(Cl)cc2[nH]1 + Cl (hydrogen chloride) | -28.8 | -28.4 | 20.8 |
| N#Cc1cc2ccccc2[nH]1 + C (methane) -> C#N (hydrogen cyanide) + Cc1cc2ccccc2[nH]1 | 6.7 | 6.0 | -4.4 |